## Bond lengths and angles, calculated (isolated molecules, atoms numbered as in the SMILES, hydrogens last)

### CC(=O)[C@H]1CC(=O)N(S(C)(=O)=O)C1

| bond | length (Å) |
| --- | --- |
| C1-C2 | 1.504 |
| C2=O3 | 1.211 |
| C2-C4 | 1.523 |
| C4-C5 | 1.538 |
| C5-C6 | 1.518 |
| C6=O7 | 1.205 |
| C6-N8 | 1.386 |
| N8-S9 | 1.670 |
| S9-C10 | 1.756 |
| S9=O11 | 1.426 |
| S9=O12 | 1.420 |
| N8-C13 | 1.465 |
| C13-C4 | 1.530 |
| C1-H14 | 1.085 |
| C1-H15 | 1.091 |
| C1-H16 | 1.089 |
| C4-H17 | 1.089 |
| C5-H18 | 1.090 |
| C5-H19 | 1.087 |
| C10-H20 | 1.087 |
| C10-H21 | 1.087 |
| C10-H22 | 1.087 |
| C13-H23 | 1.086 |
| C13-H24 | 1.089 |

| angle | value (degrees) |
| --- | --- |
| C1-C2-O3 | 122.3 |
| C1-C2-C4 | 116.4 |
| O3-C2-C4 | 121.2 |
| C2-C4-C5 | 108.3 |
| C2-C4-C13 | 111.3 |
| C5-C4-C13 | 103.6 |
| C4-C5-C6 | 103.4 |
| C5-C6-O7 | 127.3 |
| C5-C6-N8 | 106.6 |
| O7-C6-N8 | 126.1 |
| C6-N8-S9 | 123.5 |
| C6-N8-C13 | 113.5 |
| S9-N8-C13 | 122.3 |
| N8-S9-C10 | 102.2 |

### CC(=O)[C@H]1CNC(=O)C1

| bond | length (Å) |
| --- | --- |
| C1-C2 | 1.506 |
| C2=O3 | 1.211 |
| C2-C4 | 1.513 |
| C4-C5 | 1.532 |
| C5-N6 | 1.452 |
| N6-C7 | 1.362 |
| C7=O8 | 1.211 |
| C7-C9 | 1.523 |
| C9-C4 | 1.535 |
| C1-H10 | 1.085 |
| C1-H11 | 1.090 |
| C1-H12 | 1.091 |
| C4-H13 | 1.093 |
| C5-H14 | 1.091 |
| C5-H15 | 1.087 |
| N6-H16 | 1.005 |
| C9-H17 | 1.092 |
| C9-H18 | 1.086 |

| angle | value (degrees) |
| --- | --- |
| C1-C2-O3 | 122.1 |
| C1-C2-C4 | 116.3 |
| O3-C2-C4 | 121.6 |
| C2-C4-C5 | 113.8 |
| C2-C4-C9 | 114.3 |
| C5-C4-C9 | 103.9 |
| C4-C5-N6 | 102.0 |
| C5-N6-C7 | 114.5 |
| N6-C7-O8 | 126.4 |
| N6-C7-C9 | 106.9 |
| O8-C7-C9 | 126.6 |
| C7-C9-C4 | 103.9 |

### CC(=O)N1C[C@H](C2CC2)CC1=O

| bond | length (Å) |
| --- | --- |
| C1-C2 | 1.499 |
| C2=O3 | 1.212 |
| C2-N4 | 1.397 |
| N4-C5 | 1.462 |
| C5-C6 | 1.530 |
| C6-C7 | 1.499 |
| C7-C8 | 1.502 |
| C8-C9 | 1.505 |
| C6-C10 | 1.526 |
| C10-C11 | 1.514 |
| C11=O12 | 1.207 |
| C11-N4 | 1.395 |
| C9-C7 | 1.501 |
| C1-H13 | 1.085 |
| C1-H14 | 1.087 |
| C1-H15 | 1.087 |
| C5-H16 | 1.086 |
| C5-H17 | 1.093 |
| C6-H18 | 1.094 |
| C7-H19 | 1.083 |
| C8-H20 | 1.080 |
| C8-H21 | 1.079 |
| C9-H22 | 1.080 |
| C9-H23 | 1.079 |
| C10-H24 | 1.086 |
| C10-H25 | 1.093 |

| angle | value (degrees) |
| --- | --- |
| C1-C2-O3 | 123.2 |
| C1-C2-N4 | 118.1 |
| O3-C2-N4 | 118.7 |
| C2-N4-C5 | 119.4 |
| C2-N4-C11 | 128.1 |
| C5-N4-C11 | 112.3 |
| N4-C5-C6 | 103.5 |
| C5-C6-C7 | 113.4 |
| C5-C6-C10 | 102.8 |
| C7-C6-C10 | 115.0 |
| C6-C7-C8 | 119.4 |
| C6-C7-C9 | 119.4 |
| C8-C7-C9 | 60.1 |
| C7-C8-C9 | 59.9 |

### CC(=O)N1C[C@H](C=O)CC1=O

| bond | length (Å) |
| --- | --- |
| C1-C2 | 1.498 |
| C2=O3 | 1.212 |
| C2-N4 | 1.399 |
| N4-C5 | 1.459 |
| C5-C6 | 1.536 |
| C6-C7 | 1.514 |
| C7=O8 | 1.204 |
| C6-C9 | 1.520 |
| C9-C10 | 1.516 |
| C10=O11 | 1.205 |
| C10-N4 | 1.397 |
| C1-H12 | 1.087 |
| C1-H13 | 1.087 |
| C1-H14 | 1.085 |
| C5-H15 | 1.090 |
| C5-H16 | 1.088 |
| C6-H17 | 1.091 |
| C7-H18 | 1.105 |
| C9-H19 | 1.090 |
| C9-H20 | 1.086 |

| angle | value (degrees) |
| --- | --- |
| C1-C2-O3 | 123.6 |
| C1-C2-N4 | 118.0 |
| O3-C2-N4 | 118.4 |
| C2-N4-C5 | 118.8 |
| C2-N4-C10 | 128.2 |
| C5-N4-C10 | 112.8 |
| N4-C5-C6 | 103.0 |
| C5-C6-C7 | 109.0 |
| C5-C6-C9 | 104.3 |
| C7-C6-C9 | 112.2 |
| C6-C7-O8 | 124.5 |
| C6-C9-C10 | 104.5 |
| C9-C10-O11 | 126.6 |
| C9-C10-N4 | 107.2 |

### CC(=O)N1C[C@H](F)CC1=O

| bond | length (Å) |
| --- | --- |
| C1-C2 | 1.498 |
| C2=O3 | 1.211 |
| C2-N4 | 1.398 |
| N4-C5 | 1.460 |
| C5-C6 | 1.519 |
| C6-F7 | 1.390 |
| C6-C8 | 1.512 |
| C8-C9 | 1.517 |
| C9=O10 | 1.205 |
| C9-N4 | 1.393 |
| C1-H11 | 1.084 |
| C1-H12 | 1.088 |
| C1-H13 | 1.087 |
| C5-H14 | 1.091 |
| C5-H15 | 1.086 |
| C6-H16 | 1.086 |
| C8-H17 | 1.085 |
| C8-H18 | 1.091 |

| angle | value (degrees) |
| --- | --- |
| C1-C2-O3 | 123.6 |
| C1-C2-N4 | 118.0 |
| O3-C2-N4 | 118.4 |
| C2-N4-C5 | 119.0 |
| C2-N4-C9 | 128.2 |
| C5-N4-C9 | 112.7 |
| N4-C5-C6 | 103.3 |
| C5-C6-F7 | 108.6 |
| C5-C6-C8 | 104.4 |
| F7-C6-C8 | 108.4 |
| C6-C8-C9 | 104.3 |
| C8-C9-O10 | 126.6 |
| C8-C9-N4 | 106.7 |
| O10-C9-N4 | 126.6 |

### CC(=O)N1C[C@H](N(C)C)CC1=O

| bond | length (Å) |
| --- | --- |
| C1-C2 | 1.499 |
| C2=O3 | 1.212 |
| C2-N4 | 1.397 |
| N4-C5 | 1.460 |
| C5-C6 | 1.532 |
| C6-N7 | 1.451 |
| N7-C8 | 1.455 |
| N7-C9 | 1.454 |
| C6-C10 | 1.524 |
| C10-C11 | 1.513 |
| C11=O12 | 1.207 |
| C11-N4 | 1.393 |
| C1-H13 | 1.087 |
| C1-H14 | 1.085 |
| C1-H15 | 1.087 |
| C5-H16 | 1.085 |
| C5-H17 | 1.092 |
| C6-H18 | 1.104 |
| C8-H19 | 1.101 |
| C8-H20 | 1.088 |
| C8-H21 | 1.088 |
| C9-H22 | 1.087 |
| C9-H23 | 1.088 |
| C9-H24 | 1.101 |
| C10-H25 | 1.093 |
| C10-H26 | 1.086 |

| angle | value (degrees) |
| --- | --- |
| C1-C2-O3 | 123.3 |
| C1-C2-N4 | 118.0 |
| O3-C2-N4 | 118.7 |
| C2-N4-C5 | 119.4 |
| C2-N4-C11 | 128.1 |
| C5-N4-C11 | 112.4 |
| N4-C5-C6 | 103.4 |
| C5-C6-N7 | 112.3 |
| C5-C6-C10 | 103.0 |
| N7-C6-C10 | 113.5 |
| C6-N7-C8 | 110.6 |
| C6-N7-C9 | 110.6 |
| C8-N7-C9 | 109.5 |
| C6-C10-C11 | 104.5 |